# Calculated conformers (gas phase, atoms numbered as in the SMILES, hydrogens last, ±0.004 eV)

## NC(=O)c1ccccc1NC(=O)N[C@H]1NCN[C@H]2OCCCC[C@@H]12

conformer,shape,relative energy (eV)
1,H25-N1-C2-O3 -160°; N1-C2-C4-C5 21°; C8-C9-N10-C11 -16°; C9-N10-C11-O12 -2°; N10-C11-N13-C14 -177°; N13 on C14 axial; O19 on C18 axial; C23 on C24 equatorial; hydrogen bond N10-H···O3 1.81 Å; hydrogen bond N13-H···O19 2.08 Å,0.000
2,H25-N1-C2-O3 7°; N1-C2-C4-C5 -20°; C8-C9-N10-C11 3°; C9-N10-C11-O12 1°; N10-C11-N13-C14 -170°; N13 on C14 equatorial; O19 on C18 equatorial; C23 on C24 axial; hydrogen bond N10-H···O3 1.79 Å,0.104
3,H25-N1-C2-O3 160°; N1-C2-C4-C5 -20°; C8-C9-N10-C11 10°; C9-N10-C11-O12 2°; N10-C11-N13-C14 178°; hydrogen bond N10-H···O3 1.80 Å,0.169
4,H25-N1-C2-O3 -8°; N1-C2-C4-C5 31°; C8-C9-N10-C11 -6°; C9-N10-C11-O12 -7°; N10-C11-N13-C14 -18°; N13 on C14 equatorial; O19 on C18 equatorial; C23 on C24 axial; hydrogen bond N10-H···O3 1.97 Å; hydrogen bond N10-H···N15 2.20 Å,0.229
5,H25-N1-C2-O3 -7°; N1-C2-C4-C5 22°; C8-C9-N10-C11 -17°; C9-N10-C11-O12 -3°; N10-C11-N13-C14 -172°; N13 on C14 equatorial; O19 on C18 equatorial; C23 on C24 axial; hydrogen bond N10-H···O3 1.81 Å,0.235

## NC(=O)c1ccccc1NC(=O)N[C@H]1NCN[C@@H]2OCCCC[C@H]12

conformer,shape,relative energy (eV)
1,H25-N1-C2-O3 161°; N1-C2-C4-C5 -19°; C8-C9-N10-C11 8°; C9-N10-C11-O12 5°; N10-C11-N13-C14 171°; N13 on C14 equatorial; O19 on C18 axial; C23 on C24 equatorial; hydrogen bond N10-H···O3 1.79 Å,0.000
2,H25-N1-C2-O3 -8°; N1-C2-C4-C5 19°; C8-C9-N10-C11 -11°; C9-N10-C11-O12 1°; N10-C11-N13-C14 -167°; N13 on C14 equatorial; O19 on C18 axial; C23 on C24 equatorial; hydrogen bond N10-H···O3 1.79 Å,0.057
3,H25-N1-C2-O3 161°; N1-C2-C4-C5 -20°; C8-C9-N10-C11 11°; C9-N10-C11-O12 3°; N10-C11-N13-C14 -164°; N13 on C14 equatorial; O19 on C18 axial; C23 on C24 equatorial; hydrogen bond N10-H···O3 1.79 Å,0.200
4,H25-N1-C2-O3 -8°; N1-C2-C4-C5 20°; C8-C9-N10-C11 -12°; C9-N10-C11-O12 -2°; N10-C11-N13-C14 -169°; hydrogen bond N10-H···O3 1.81 Å; hydrogen bond N13-H···N17 2.24 Å,0.230
5,H25-N1-C2-O3 161°; N1-C2-C4-C5 -18°; C8-C9-N10-C11 4°; C9-N10-C11-O12 3°; N10-C11-N13-C14 171°; N13 on C14 axial; O19 on C18 equatorial; C23 on C24 axial; hydrogen bond N10-H···O3 1.78 Å,0.293